Electron affinities of radicals, computed (gas phase, 298.15 K, from a machine-learned potential, ±0.02 eV)

radical,anion,electron affinity (eV)
C=CCSC=C[CH]C#N,C=CCSC=C[CH-]C#N,1.936
C=CCSC=C[CH]C(=O)O,C=CCSC=C[CH-]C(=O)O,2.024
C=CCSC=CCC([O])=O,C=CCSC=CCC(=O)[O-],3.742